Electron affinities of radicals (computed, isolated molecules, 298.15 K, ±0.5 kcal/mol)

| radical | anion | electron affinity (kcal/mol) |
| --- | --- | --- |
| COP(=O)([CH]C=O)OC | COP(=O)([CH-]C=O)OC | 69.8 |